Computed bond dissociation enthalpies of COc1ccc2ccc(C(C)(C)C)nc2c1 (gas phase, 298.15 K, some bonds left out, ±3 kJ/mol)

bond: radicals formed | bond dissociation enthalpy (kJ/mol)
C-H: COc1[c]c2nc(C(C)(C)C)ccc2cc1 + hydrogen atom, [H] | 481.8
C-H: COc1[c]cc2ccc(C(C)(C)C)nc2c1 + hydrogen atom, [H] | 480.7
C-H: COc1c[c]c2ccc(C(C)(C)C)nc2c1 + hydrogen atom, [H] | 472.2
C-H: COc1ccc2[c]cc(C(C)(C)C)nc2c1 + hydrogen atom, [H] | 468.5
C-H: COc1ccc2c[c]c(C(C)(C)C)nc2c1 + hydrogen atom, [H] | 468.3
C-O: methoxy radical, C[O] + CC(C)(C)c1ccc2cc[c]cc2n1 | 431.6
C-H: [CH2]C(C)(C)c1ccc2ccc(OC)cc2n1 + hydrogen atom, [H] | 426.6
C-H: [CH2]Oc1ccc2ccc(C(C)(C)C)nc2c1 + hydrogen atom, [H] | 410.8
C-C: COc1ccc2cc[c]nc2c1 + tert-butyl radical, C[C](C)C | 396.2
C-O: methyl radical, [CH3] + CC(C)(C)c1ccc2ccc([O])cc2n1 | 274.0